Calculated conformers (isolated molecules, atoms numbered as in the SMILES, hydrogens last, from a machine-learned potential, ±0.4 kJ/mol)

**CC(C)/C=N\C(=O)CC1CCC1**

conformer  shape                                                                      relative energy (kJ/mol)
1          C1-C2-C4-N5 -113°; C4-N5-C6-O7 69°; N5-C6-C8-C9 69°; C6-C8-C9-C10 174°     0.0
2          C1-C2-C4-N5 136°; C4-N5-C6-O7 77°; N5-C6-C8-C9 169°; C6-C8-C9-C10 -68°     0.1
3          C1-C2-C4-N5 -138°; C4-N5-C6-O7 -76°; N5-C6-C8-C9 -168°; C6-C8-C9-C10 175°  0.1
4          C1-C2-C4-N5 -137°; C4-N5-C6-O7 -76°; N5-C6-C8-C9 175°; C6-C8-C9-C10 -71°   1.1
5          C1-C2-C4-N5 137°; C4-N5-C6-O7 75°; N5-C6-C8-C9 175°; C6-C8-C9-C10 -172°    3.5

**CC(C)/C=N/C(=O)CC=O**

conformer  shape                                                                      relative energy (kJ/mol)
1          C1-C2-C4-N5 123°; C4-N5-C6-O7 65°; N5-C6-C8-C9 77°; C6-C8-C9-O10 2°        0.0
2          C1-C2-C4-N5 122°; C4-N5-C6-O7 63°; N5-C6-C8-C9 74°; C6-C8-C9-O10 4°        0.6
3          C1-C2-C4-N5 -123°; C4-N5-C6-O7 -51°; N5-C6-C8-C9 -176°; C6-C8-C9-O10 131°  2.5
4          C1-C2-C4-N5 119°; C4-N5-C6-O7 -51°; N5-C6-C8-C9 -175°; C6-C8-C9-O10 129°   3.3

**CC(C)/C=N/C(=O)CN(C)C**

conformer  shape                                                                     relative energy (kJ/mol)
1          C1-C2-C4-N5 3°; C4-N5-C6-O7 48°; N5-C6-C8-N9 175°; C6-C8-N9-C10 67°       0.0
2          C1-C2-C4-N5 -119°; C4-N5-C6-O7 67°; N5-C6-C8-N9 59°; C6-C8-N9-C10 70°     0.2
3          C1-C2-C4-N5 -117°; C4-N5-C6-O7 73°; N5-C6-C8-N9 64°; C6-C8-N9-C10 71°     1.3
4          C1-C2-C4-N5 -121°; C4-N5-C6-O7 -43°; N5-C6-C8-N9 -177°; C6-C8-N9-C10 69°  1.6
5          C1-C2-C4-N5 -121°; C4-N5-C6-O7 1°; N5-C6-C8-N9 -180°; C6-C8-N9-C10 65°    5.6

**CC(C)/C=N/C(=O)COc1ccccc1**

conformer  shape                                                                                       relative energy (kJ/mol)
1          C1-C2-C4-N5 3°; C4-N5-C6-O7 67°; N5-C6-C8-O9 29°; C6-C8-O9-C10 66°; C8-O9-C10-C11 -173°     0.0
2          C1-C2-C4-N5 7°; C4-N5-C6-O7 72°; N5-C6-C8-O9 33°; C6-C8-O9-C10 65°; C8-O9-C10-C11 7°        0.0
3          C1-C2-C4-N5 -112°; C4-N5-C6-O7 72°; N5-C6-C8-O9 34°; C6-C8-O9-C10 65°; C8-O9-C10-C11 7°     1.4
4          C1-C2-C4-N5 -119°; C4-N5-C6-O7 65°; N5-C6-C8-O9 28°; C6-C8-O9-C10 66°; C8-O9-C10-C11 -173°  1.6
5          C1-C2-C4-N5 122°; C4-N5-C6-O7 69°; N5-C6-C8-O9 33°; C6-C8-O9-C10 66°; C8-O9-C10-C11 -175°   2.6

**CC(C)/C=N\C(=O)COc1ccccc1**

conformer  shape                                                                                         relative energy (kJ/mol)
1          C1-C2-C4-N5 -114°; C4-N5-C6-O7 67°; N5-C6-C8-O9 40°; C6-C8-O9-C10 70°; C8-O9-C10-C11 -176°    0.0
2          C1-C2-C4-N5 -114°; C4-N5-C6-O7 86°; N5-C6-C8-O9 42°; C6-C8-O9-C10 -175°; C8-O9-C10-C11 -4°    8.4
3          C1-C2-C4-N5 110°; C4-N5-C6-O7 -61°; N5-C6-C8-O9 -165°; C6-C8-O9-C10 70°; C8-O9-C10-C11 -172°  10.1

**CC(C)/C=N/C(=O)Cc1ccc(C#N)cc1**

conformer  shape                                                                   relative energy (kJ/mol)
1          C1-C2-C4-N5 4°; C4-N5-C6-O7 61°; N5-C6-C8-C9 55°; C6-C8-C9-C10 80°      0.0
2          C1-C2-C4-N5 -118°; C4-N5-C6-O7 62°; N5-C6-C8-C9 51°; C6-C8-C9-C10 82°   0.1
3          C1-C2-C4-N5 -112°; C4-N5-C6-O7 61°; N5-C6-C8-C9 63°; C6-C8-C9-C10 82°   1.1
4          C1-C2-C4-N5 122°; C4-N5-C6-O7 55°; N5-C6-C8-C9 57°; C6-C8-C9-C10 87°    1.6
5          C1-C2-C4-N5 118°; C4-N5-C6-O7 44°; N5-C6-C8-C9 -84°; C6-C8-C9-C10 -81°  5.3